**Electron affinities of radicals, calculated (isolated molecules, 298.15 K, machine-learned potential, ±0.03 eV)**

| radical | anion | electron affinity (eV) |
| --- | --- | --- |
| NC[CH]C(=O)Nc1cccc(CN)c1 | NC[CH-]C(=O)Nc1cccc(CN)c1 | 2.017 |
| NCCC(=O)[N]c1cccc(CN)c1 | NCCC(=O)[N-]c1cccc(CN)c1 | 2.822 |
| [NH]Cc1cccc(NC(=O)CCN)c1 | [NH-]Cc1cccc(NC(=O)CCN)c1 | 1.138 |